# Calculated reaction thermochemistry (isolated molecules, 298.15 K, from a machine-learned potential, ±0.7 kcal/mol)

reaction: type | reaction enthalpy (kcal/mol)
CC#CCOP(OC)OC + ClCl -> CC#CC(Cl)OP(OC)OC + Cl: chlorination of a saturated carbon | -29.1
CC#CCOP(OC)OC + ClCl -> COP(OC)OCC#CCCl + Cl: chlorination of a saturated carbon | -24.4
CC#CCOP(OC)OC + C -> C#CC + CCOP(OC)OC: exchange of groups with methane | 2.7
CC#CCOP(OC)OC + [H][H] -> CC=CCOP(OC)OC: hydrogenation of the C#C bond to C=C | -40.5
CC(C)C1COC(=O)C1 + C -> CC + CCC1COC(=O)C1: exchange of groups with methane | 4.4
CC(C)C1COC(=O)C1 + ClCl -> CC(C)(Cl)C1COC(=O)C1 + Cl: chlorination of a saturated carbon | -32.5
CC(C)C1COC(=O)C1 + ClCl -> CC(CCl)C1COC(=O)C1 + Cl: chlorination of a saturated carbon | -28.2
CP(C)c1ccc(OCCO)nc1NN + ClCl -> CP(C)c1cc(Cl)c(OCCO)nc1NN + Cl: chlorination of the aromatic ring | -26.6
CP(C)c1ccc(OCCO)nc1NN -> C=COc1ccc(P(C)C)c(NN)n1 + O: loss of water | 9.5
CP(C)c1ccc(OCCO)nc1NN + ClCl -> CP(C)c1c(Cl)cc(OCCO)nc1NN + Cl: chlorination of the aromatic ring | -26.5
CP(C)c1ccc(OCCO)nc1NN + O[N+](=O)[O-] -> CP(C)c1cc([N+](=O)[O-])c(OCCO)nc1NN + O: nitration of the aromatic ring with nitric acid | -26.0
CP(C)c1ccc(OCCO)nc1NN + ClCl -> CP(CCl)c1ccc(OCCO)nc1NN + Cl: chlorination of a saturated carbon | -25.5
CP(C)c1ccc(OCCO)nc1NN + C -> CCOc1ccc(P(C)C)c(NN)n1 + CO: exchange of groups with methane | 6.8
CP(C)c1ccc(OCCO)nc1NN -> CP(C)c1ccc(OCC=O)nc1NN + [H][H]: loss of hydrogen from the alcohol | 19.7
CP(C)c1ccc(OCCO)nc1NN + C -> CCO + COc1ccc(P(C)C)c(NN)n1: exchange of groups with methane | 6.9
Nc1csc2c1NCCC2 + ClCl -> Nc1c(Cl)sc2c1NCCC2 + Cl: chlorination of the aromatic ring | -27.2
Nc1csc2c1NCCC2 + ClCl -> Nc1csc2c1NC(Cl)CC2 + Cl: chlorination of a saturated carbon | -35.1
Nc1csc2c1NCCC2 + ClCl -> Nc1csc2c1NCC(Cl)C2 + Cl: chlorination of a saturated carbon | -30.8
Nc1csc2c1NCCC2 + O[N+](=O)[O-] -> Nc1c([N+](=O)[O-])sc2c1NCCC2 + O: nitration of the aromatic ring with nitric acid | -33.8